Distorted molecules, calculated positions (Å), relaxed positions (Å), forces (eV/Å, ±0.009) and work on the way back, half of force times distance (eV). Atoms in the order of the SMILES, hydrogens last

c1ccc(O[C@@H]2CCN2)cc1:

atom x y z x0 y0 z0 Fx Fy Fz work
C1 2.734 0.556 -2.199 2.733 0.530 -2.190 0.131 -1.223 1.734 0.024
C2 2.617 -0.160 -0.979 2.624 -0.153 -0.988 -0.826 1.009 -1.287 0.006
C3 1.393 -0.270 -0.336 1.395 -0.272 -0.340 0.266 0.100 -0.100 0.000
C4 0.264 0.326 -0.913 0.262 0.298 -0.915 0.363 -0.335 -0.408 0.005
O5 -0.962 0.223 -0.400 -0.988 0.236 -0.375 -1.629 0.395 0.271 0.027
C6 -1.173 -0.510 0.749 -1.153 -0.534 0.787 1.787 -2.431 0.400 0.055
C7 -2.579 -0.569 1.306 -2.591 -0.542 1.299 -0.935 2.348 -0.718 0.040
C8 -1.965 -0.322 2.682 -1.979 -0.326 2.697 -0.403 0.392 0.964 0.009
N9 -0.709 0.104 1.989 -0.722 0.095 2.035 0.606 -0.119 1.977 0.042
C10 0.326 0.997 -2.130 0.366 0.988 -2.123 1.912 -0.209 0.025 0.039
C11 1.602 1.091 -2.734 1.594 1.102 -2.753 -1.532 1.570 -1.777 0.032
H12 3.694 0.627 -2.665 3.690 0.618 -2.682 0.258 0.134 -0.288 0.001
H13 3.468 -0.614 -0.567 3.500 -0.598 -0.537 0.994 -0.518 0.565 0.020
H14 1.349 -0.814 0.602 1.342 -0.797 0.600 -0.143 0.148 -0.183 0.002
H15 -0.700 -1.560 0.611 -0.736 -1.533 0.617 -0.815 1.333 0.022 0.033
H16 -3.156 -1.436 1.126 -3.173 -1.441 1.130 -0.388 -0.912 -0.078 0.005
H17 -3.181 0.329 0.960 -3.123 0.333 0.939 0.793 -1.026 0.349 0.017
H18 -1.901 -1.256 3.278 -1.894 -1.258 3.260 0.244 0.419 -0.351 0.004
H19 -2.441 0.460 3.349 -2.424 0.438 3.329 0.581 -0.769 -0.882 0.022
H20 0.149 -0.234 2.498 0.139 -0.246 2.442 -1.072 0.403 -1.323 0.040
H21 -0.547 1.435 -2.580 -0.527 1.424 -2.546 -0.128 -0.014 0.039 -0.001
H22 1.669 1.665 -3.699 1.663 1.638 -3.688 -0.063 -0.695 1.049 0.015

Sum of the work: 0.439 eV. Energy above the relaxed shape: 0.446 eV

C=CCCOCN(C)C:

atom x y z x0 y0 z0 Fx Fy Fz work
C1 -3.201 -0.532 2.133 -3.282 -0.548 2.121 -3.935 0.474 0.655 0.152
C2 -2.291 -0.702 1.236 -2.251 -0.696 1.291 4.639 -1.368 2.353 0.153
C3 -2.285 -0.422 -0.148 -2.316 -0.441 -0.182 -2.839 -1.214 -4.207 0.127
C4 -1.326 0.580 -0.616 -1.311 0.605 -0.629 0.743 2.866 -0.549 0.045
O5 -0.038 0.112 -0.431 -0.013 0.101 -0.402 1.742 -0.386 0.463 0.031
C6 1.065 1.073 -0.710 0.990 1.048 -0.765 -2.933 0.207 -2.448 0.175
N7 2.330 0.505 -0.554 2.297 0.513 -0.610 -0.800 -0.011 -2.208 0.075
C8 2.617 0.140 0.779 2.616 0.187 0.770 -1.181 1.120 1.613 0.020
C9 2.530 -0.615 -1.482 2.558 -0.607 -1.498 2.860 1.575 -2.315 0.065
H10 -4.215 -0.281 1.738 -4.254 -0.239 1.762 0.661 0.114 0.664 -0.003
H11 -3.138 -0.720 3.199 -3.183 -0.739 3.180 0.323 -0.049 -0.303 -0.004
H12 -1.294 -1.053 1.662 -1.289 -1.007 1.679 -1.057 0.449 -0.787 0.001
H13 -2.076 -1.359 -0.775 -2.106 -1.361 -0.732 -0.406 0.963 0.910 0.025
H14 -3.318 -0.030 -0.490 -3.319 -0.110 -0.458 1.313 -0.732 0.530 0.037
H15 -1.506 1.510 0.000 -1.459 1.535 -0.067 0.286 -0.441 -0.534 0.019
H16 -1.471 0.887 -1.705 -1.444 0.831 -1.694 -0.097 -0.487 1.072 0.018
H17 0.819 1.360 -1.836 0.844 1.336 -1.812 1.009 -0.216 2.098 0.040
H18 0.867 1.929 -0.056 0.887 1.935 -0.132 0.423 -0.020 -0.053 0.006
H19 1.993 -0.731 1.101 2.031 -0.657 1.153 0.635 0.501 0.104 0.033
H20 2.333 1.074 1.405 2.425 1.055 1.401 0.766 -1.748 -0.562 0.053
H21 3.670 -0.057 0.779 3.673 -0.062 0.840 0.530 -0.284 0.770 0.025
H22 1.981 -1.475 -1.193 1.971 -1.496 -1.243 -0.656 -0.873 -0.023 0.013
H23 2.356 -0.280 -2.601 2.323 -0.318 -2.522 -0.205 -0.668 2.347 0.109
H24 3.665 -0.865 -1.517 3.615 -0.861 -1.447 -1.824 0.232 0.408 0.060

Sum of the work: 1.276 eV. Energy above the relaxed shape: 1.304 eV

CC(=O)/N=C/C=C\CC#N:

atom x y z x0 y0 z0 Fx Fy Fz work
C1 -2.954 -2.176 -0.449 -2.972 -2.173 -0.462 -1.826 0.135 -0.701 0.021
C2 -1.797 -1.478 -0.992 -1.776 -1.483 -1.042 1.864 1.371 -3.619 0.107
O3 -1.719 -0.999 -2.152 -1.736 -1.000 -2.148 -0.628 -0.979 2.577 0.011
N4 -0.630 -1.495 -0.190 -0.643 -1.507 -0.181 -0.262 0.201 0.414 0.002
C5 0.060 -0.404 -0.164 0.038 -0.425 -0.142 -0.959 -1.804 0.200 0.032
C6 1.230 -0.362 0.635 1.247 -0.352 0.661 2.113 0.167 1.745 0.041
C7 2.024 0.733 0.795 2.053 0.714 0.756 -0.281 -0.638 -1.135 0.024
C8 1.864 2.038 0.025 1.881 2.028 0.045 0.311 0.208 2.243 0.024
C9 1.897 3.155 1.034 1.925 3.147 0.990 -0.076 -2.395 -2.663 0.067
N10 1.985 4.020 1.763 1.970 4.017 1.749 0.116 1.889 1.750 -0.016
H11 -3.205 -1.761 0.500 -3.193 -1.767 0.524 -0.122 0.232 0.901 0.009
H12 -2.738 -3.214 -0.305 -2.740 -3.229 -0.329 0.234 -0.587 0.088 0.003
H13 -3.851 -2.070 -1.101 -3.824 -2.059 -1.122 0.894 -0.072 0.321 0.008
H14 -0.282 0.424 -0.724 -0.286 0.445 -0.715 -0.225 1.045 -0.551 0.009
H15 1.514 -1.270 1.245 1.490 -1.252 1.209 -0.599 1.001 -0.985 0.034
H16 2.935 0.639 1.376 2.927 0.644 1.391 -0.210 0.104 0.162 0.002
H17 0.942 2.084 -0.502 0.949 2.082 -0.510 -0.607 0.075 -0.468 0.000
H18 2.690 2.184 -0.651 2.693 2.167 -0.671 0.261 0.048 -0.280 0.003

Sum of the work: 0.382 eV. Energy above the relaxed shape: 0.384 eV

C#C[C@@H](C=C)N/C=C\C(F)(F)F:

atom x y z x0 y0 z0 Fx Fy Fz work
C1 2.212 -1.230 1.519 2.212 -1.230 1.519 -0.089 0.001 -0.011 0.000
C2 1.027 -1.100 1.340 1.027 -1.100 1.340 0.020 0.013 -0.029 0.000
C3 -0.406 -0.921 1.065 -0.406 -0.921 1.065 0.024 -0.045 0.164 0.000
C4 -1.075 0.047 2.007 -1.075 0.047 2.007 -0.005 0.011 -0.010 0.000
C5 -0.472 0.692 3.002 -0.472 0.692 3.002 0.025 -0.014 -0.019 0.000
N6 -0.663 -0.528 -0.321 -0.663 -0.528 -0.321 0.037 0.323 -0.202 0.000
C7 -0.161 0.675 -0.755 -0.161 0.675 -0.755 0.172 0.100 1.288 0.000
C8 0.116 1.073 -2.007 0.116 1.073 -2.007 -1.470 0.656 2.660 0.000
C9 -0.346 0.242 -3.011 -0.016 0.266 -3.240 6.333 -0.083 -6.953 1.840
F10 -1.036 0.670 -4.014 -1.036 0.670 -4.014 -2.427 -0.013 0.811 0.000
F11 -0.223 -1.045 -2.998 -0.223 -1.045 -2.998 -2.158 -0.880 1.489 0.000
F12 1.084 0.345 -4.002 1.084 0.345 -4.002 -0.479 0.361 1.059 0.000
H13 3.255 -1.355 1.673 3.255 -1.355 1.673 0.029 -0.001 0.002 0.000
H14 -0.895 -1.890 1.189 -0.895 -1.890 1.189 -0.008 0.006 -0.010 0.000
H15 -2.131 0.187 1.814 -2.131 0.187 1.814 -0.018 0.006 0.004 0.000
H16 -1.027 1.360 3.642 -1.027 1.360 3.642 -0.008 0.002 0.003 0.000
H17 0.584 0.559 3.198 0.584 0.559 3.198 -0.010 0.000 0.000 0.000
H18 -0.603 -1.284 -0.981 -0.603 -1.284 -0.981 0.006 -0.082 0.069 0.000
H19 -0.017 1.394 0.040 -0.017 1.394 0.040 0.240 -0.132 0.156 0.000
H20 0.445 2.086 -2.170 0.445 2.086 -2.170 -0.215 -0.231 -0.473 0.000

Sum of the work: 1.840 eV. Energy above the relaxed shape: 2.421 eV

N#C[C@@H](C=O)CCc1ccccc1:

atom x y z x0 y0 z0 Fx Fy Fz work
N1 -0.684 0.044 3.603 -0.679 0.143 3.520 -1.019 0.558 1.116 -0.021
C2 -0.024 -0.212 2.704 0.009 -0.219 2.663 2.484 -1.512 -1.958 0.086
C3 0.914 -0.727 1.609 0.879 -0.693 1.584 -2.030 3.503 -0.990 0.107
C4 2.267 -1.195 2.078 2.199 -1.178 2.175 -4.928 11.789 6.649 0.590
O5 2.661 -2.146 1.734 2.768 -2.160 1.778 5.901 -12.039 -4.622 0.298
C6 0.205 -1.703 0.700 0.201 -1.741 0.705 -2.089 -1.665 1.866 0.040
C7 -1.117 -1.079 0.054 -1.078 -1.216 0.047 2.809 -4.811 -2.758 0.394
C8 -0.847 -0.032 -0.913 -0.831 0.025 -0.768 -1.657 3.923 6.135 0.543
C9 -0.154 -0.119 -2.043 -0.132 -0.047 -1.974 -0.441 5.068 -0.359 0.165
C10 0.161 1.066 -2.687 0.143 1.100 -2.708 1.076 0.447 -2.647 0.026
C11 -0.262 2.374 -2.246 -0.280 2.343 -2.243 -0.250 -10.398 1.747 0.166
C12 -0.840 2.419 -1.079 -0.979 2.426 -1.046 -4.311 0.672 6.120 0.403
C13 -1.138 1.253 -0.258 -1.252 1.275 -0.313 1.888 0.291 -6.318 0.069
H14 1.015 0.214 0.924 1.125 0.188 0.978 0.344 -1.212 1.214 0.067
H15 2.739 -0.578 2.976 2.616 -0.552 2.980 -0.501 -0.474 -1.474 0.022
H16 0.888 -2.026 -0.056 0.923 -2.041 -0.053 0.347 0.010 -0.675 0.005
H17 -0.029 -2.708 1.306 -0.020 -2.624 1.306 0.205 2.191 -1.237 0.093
H18 -1.885 -0.855 0.682 -1.824 -1.005 0.814 -1.734 0.614 2.103 0.040
H19 -1.443 -1.920 -0.595 -1.483 -2.004 -0.588 -0.323 -0.067 0.674 0.012
H20 0.236 -0.964 -2.321 0.197 -1.011 -2.344 1.816 -4.675 -1.912 0.096
H21 0.772 0.930 -3.686 0.682 1.026 -3.641 -1.217 0.683 2.081 0.134
H22 0.061 3.062 -2.736 -0.069 3.236 -2.813 3.061 8.376 -5.625 0.746
H23 -1.364 3.344 -0.640 -1.316 3.387 -0.679 1.445 -0.944 -0.902 0.032
H24 -1.749 1.428 0.555 -1.797 1.344 0.620 -0.877 -0.331 1.770 0.092

Sum of the work: 4.208 eV. Energy above the relaxed shape: 4.116 eV